Calculated bonds broken and formed (gas phase, 298.15 K, bond dissociation enthalpies in kJ/mol, ±2 kJ/mol)

CN=C(C)COC + OO (hydrogen peroxide) → CN=C(C)O + COCO: ΔH -294.1 kJ/mol
  broken: C-C in CN=C(C)COC 344.7, O-O in OO (hydrogen peroxide) 209.5
  formed: C-O in CN=C(C)O 439.6, C-O in COCO 408.7

NCC=CCCCl + ClCl (chlorine) → Cl (hydrogen chloride) + NC(Cl)C=CCCCl: ΔH -147.4 kJ/mol
  broken: H-C in NCC=CCCCl 323.3, Cl-Cl in ClCl (chlorine) 242.0
  formed: H-Cl in Cl (hydrogen chloride) 431.1, C-Cl in NC(Cl)C=CCCCl 281.6